Computed proton affinities (isolated molecules, 298.15 K, machine-learned potential, ±0.5 kcal/mol)

C=CC=C(CF)C(=O)OC(F)(F)F

ion formed: atom, proton affinity (kcal/mol)
C=CC=C(CF)C(=[OH+])OC(F)(F)F: O, 193.0

C=CC=C(CN)C(=O)C1CO1

C=CC=C(C[NH3+])C(=O)C1CO1: N, 228.4

C=CC=C(CN)C(=O)CC(=O)O

C=CC=C(C[NH3+])C(=O)CC(=O)O: N, 230.9
C=CC=C(CN)C(=[OH+])CC(=O)O: O, 218.0

C=CC=C(CN)C(=O)CCl

C=CC=C(C[NH3+])C(=O)CCl: N, 225.9

C=CC=C(CN)C(=O)COC

C=CC=C(C[NH3+])C(=O)COC: N, 229.3

C=CC=C(CN)C(=O)c1ccccc1

C=CC=C(C[NH3+])C(=O)c1ccccc1: N, 231.2
C=CC=C(CN)C(=[OH+])c1ccccc1: O, 229.2

C=CC=C(CO)C(=O)C=O

C=CC=C(CO)C(=[OH+])C=O: O, 205.6
C=CC=C(C[OH2+])C(=O)C=O: O, 198.0

C=CC=C(COC)C(=O)OC(F)(F)F

C=CC=C(COC)C(=[OH+])OC(F)(F)F: O, 204.9
C=CC=C(C[OH+]C)C(=O)OC(F)(F)F: O, 202.3

C=CC=C(Cc1ccccc1)C(=O)C#N

C=CC=C(Cc1ccccc1)C(=[OH+])C#N: O, 195.4
C=CC=C(Cc1ccccc1)C(=O)C#[NH+]: N, 189.8

C=CC=C(Cc1ccccc1)C(=O)[SiH3]

C=CC=C(Cc1ccccc1)C(=[OH+])[SiH3]: O, 209.8

C=CC=C(Cl)C(=O)C#N

C=CC=C(Cl)C(=[OH+])C#N: O, 188.2
C=CC=C(Cl)C(=O)C#[NH+]: N, 182.1

C=CC=C(Cl)C(=O)CCl

C=CC=C(Cl)C(=[OH+])CCl: O, 201.8